Bond dissociation enthalpy by substituent (calculated, isolated molecules, 298.15 K, ±0.5 kcal/mol):

{"substituent": "chloro", "molecule": "Oc1ccc2nc(Cl)[nH]c2c1", "product": "Oc1[c]c2[nH]c(Cl)nc2cc1 + [H]", "bond_dissociation_enthalpy_kcal_per_mol": 115.0}
{"substituent": "cyano", "molecule": "N#Cc1nc2ccc(O)cc2[nH]1", "product": "N#Cc1nc2ccc(O)[c]c2[nH]1 + [H]", "bond_dissociation_enthalpy_kcal_per_mol": 115.2}
{"substituent": "hydroxymethyl", "molecule": "OCc1nc2ccc(O)cc2[nH]1", "product": "OCc1nc2ccc(O)[c]c2[nH]1 + [H]", "bond_dissociation_enthalpy_kcal_per_mol": 114.6}
{"substituent": "aminomethyl", "molecule": "NCc1nc2ccc(O)cc2[nH]1", "product": "NCc1nc2ccc(O)[c]c2[nH]1 + [H]", "bond_dissociation_enthalpy_kcal_per_mol": 114.5}
{"substituent": "methyl", "molecule": "Cc1nc2ccc(O)cc2[nH]1", "product": "Cc1nc2ccc(O)[c]c2[nH]1 + [H]", "bond_dissociation_enthalpy_kcal_per_mol": 114.5}
{"substituent": "fluoro", "molecule": "Oc1ccc2nc(F)[nH]c2c1", "product": "Oc1[c]c2[nH]c(F)nc2cc1 + [H]", "bond_dissociation_enthalpy_kcal_per_mol": 115.1}
{"substituent": "cyclopropyl", "molecule": "Oc1ccc2nc(C3CC3)[nH]c2c1", "product": "Oc1[c]c2[nH]c(C3CC3)nc2cc1 + [H]", "bond_dissociation_enthalpy_kcal_per_mol": 114.0}
{"substituent": "H", "molecule": "Oc1ccc2nc[nH]c2c1", "product": "Oc1[c]c2[nH]cnc2cc1 + [H]", "bond_dissociation_enthalpy_kcal_per_mol": 114.6}

{"substituent": "H", "molecule": "CC(=O)OC(C)CS(C)(=O)=O", "product": "[CH3] + CC(CS(C)(=O)=O)O[C]=O", "bond_dissociation_enthalpy_kcal_per_mol": 95.5}
{"substituent": "propargyl", "molecule": "C#CCCC(=O)OC(C)CS(C)(=O)=O", "product": "C#CC[CH2] + CC(CS(C)(=O)=O)O[C]=O", "bond_dissociation_enthalpy_kcal_per_mol": 95.6}
{"substituent": "methoxymethyl", "molecule": "COCCC(=O)OC(C)CS(C)(=O)=O", "product": "[CH2]COC + CC(CS(C)(=O)=O)O[C]=O", "bond_dissociation_enthalpy_kcal_per_mol": 96.5}
{"substituent": "aminomethyl", "molecule": "CC(CS(C)(=O)=O)OC(=O)CCN", "product": "CC(CS(C)(=O)=O)O[C]=O + [CH2]CN", "bond_dissociation_enthalpy_kcal_per_mol": 96.2}
{"substituent": "4-fluorophenyl", "molecule": "CC(CS(C)(=O)=O)OC(=O)Cc1ccc(F)cc1", "product": "CC(CS(C)(=O)=O)O[C]=O + [CH2]c1ccc(F)cc1", "bond_dissociation_enthalpy_kcal_per_mol": 82.7}
{"substituent": "trimethylsilyl", "molecule": "CC(CS(C)(=O)=O)OC(=O)C[Si](C)(C)C", "product": "CC(CS(C)(=O)=O)O[C]=O + [CH2][Si](C)(C)C", "bond_dissociation_enthalpy_kcal_per_mol": 96.2}
{"substituent": "ethyl", "molecule": "CCCC(=O)OC(C)CS(C)(=O)=O", "product": "[CH2]CC + CC(CS(C)(=O)=O)O[C]=O", "bond_dissociation_enthalpy_kcal_per_mol": 95.0}
{"substituent": "cyclobutyl", "molecule": "CC(CS(C)(=O)=O)OC(=O)CC1CCC1", "product": "CC(CS(C)(=O)=O)O[C]=O + [CH2]C1CCC1", "bond_dissociation_enthalpy_kcal_per_mol": 94.2}

{"substituent": "methyl", "molecule": "CCNS(=O)(=O)CC", "product": "CC[N]S(=O)(=O)CC + [H]", "bond_dissociation_enthalpy_kcal_per_mol": 99.8}
{"substituent": "acetamido", "molecule": "CCNS(=O)(=O)CNC(C)=O", "product": "CC[N]S(=O)(=O)CNC(C)=O + [H]", "bond_dissociation_enthalpy_kcal_per_mol": 103.4}
{"substituent": "formyl", "molecule": "CCNS(=O)(=O)CC=O", "product": "CC[N]S(=O)(=O)CC=O + [H]", "bond_dissociation_enthalpy_kcal_per_mol": 101.8}
{"substituent": "carboxy", "molecule": "CCNS(=O)(=O)CC(=O)O", "product": "CC[N]S(=O)(=O)CC(=O)O + [H]", "bond_dissociation_enthalpy_kcal_per_mol": 103.0}
{"substituent": "acetoxy", "molecule": "CCNS(=O)(=O)COC(C)=O", "product": "CC[N]S(=O)(=O)COC(C)=O + [H]", "bond_dissociation_enthalpy_kcal_per_mol": 102.9}
{"substituent": "carbamoyl", "molecule": "CCNS(=O)(=O)CC(N)=O", "product": "CC[N]S(=O)(=O)CC(N)=O + [H]", "bond_dissociation_enthalpy_kcal_per_mol": 102.3}
{"substituent": "cyano", "molecule": "CCNS(=O)(=O)CC#N", "product": "CC[N]S(=O)(=O)CC#N + [H]", "bond_dissociation_enthalpy_kcal_per_mol": 101.9}
{"substituent": "tert-butyl", "molecule": "CCNS(=O)(=O)CC(C)(C)C", "product": "CC[N]S(=O)(=O)CC(C)(C)C + [H]", "bond_dissociation_enthalpy_kcal_per_mol": 99.7}